Enthalpies of homolysis (calculated, isolated molecules, 298.15 K, machine-learned potential, ±0.5 kcal/mol):

N#Cc1scc2c1C(C(F)(F)F)CCC2:

bond: radicals formed; enthalpy of homolysis (kcal/mol)
C-C: [C]#N + FC(F)(F)C1CCCc2cs[c]c21; 136.4
C-C: N#Cc1scc2c1[CH]CCC2 + F[C](F)F; 82.2
C-F: N#Cc1scc2c1C([C](F)F)CCC2 + [F] (fluorine atom); 126.2
C-H: N#Cc1s[c]c2c1C(C(F)(F)F)CCC2 + [H] (hydrogen atom); 117.9
C-H: N#Cc1scc2c1[C](C(F)(F)F)CCC2 + [H] (hydrogen atom); 88.6
C-H: N#Cc1scc2c1C(C(F)(F)F)[CH]CC2 + [H] (hydrogen atom); 97.8
C-H: N#Cc1scc2c1C(C(F)(F)F)C[CH]C2 + [H] (hydrogen atom); 97.8
C-H: N#Cc1scc2c1C(C(F)(F)F)CC[CH]2 + [H] (hydrogen atom); 86.5

BrC1COCCSC1:

C-Br: [Br] (bromine atom) + [CH]1COCCSC1; 65.2
C-H: Br[C]1COCCSC1 + [H] (hydrogen atom); 92.4
C-H: BrC1[CH]OCCSC1 + [H] (hydrogen atom); 91.1
C-H: BrC1CO[CH]CSC1 + [H] (hydrogen atom); 90.5
C-H: BrC1COC[CH]SC1 + [H] (hydrogen atom); 89.4
C-H: BrC1[CH]SCCOC1 + [H] (hydrogen atom); 88.9